**Bond dissociation enthalpies, computed (isolated molecules, 298.15 K, ±2 kJ/mol)**

C#CCN=CCOC(C)=O:

bond: radicals formed | bond dissociation enthalpy (kJ/mol)
C-C: [C]#C + [CH2]N=CCOC(C)=O | 461.7
C-N: C#C[CH2] + CC(=O)OCC=[N] | 259.6
C-C: [CH]=NCC#C + [CH2]OC(C)=O | 370.8
C-O: C#CCN=C[CH2] + CC([O])=O | 318.8
C-O: C#CCN=CC[O] + C[C]=O (acetyl radical) | 416.8
C-C: C#CCN=CCO[C]=O + [CH3] (methyl radical) | 397.9
C-H: [C]#CCN=CCOC(C)=O + [H] (hydrogen atom) | 558.6
C-H: C#C[CH]N=CCOC(C)=O + [H] (hydrogen atom) | 333.5
C-H: C#CCN=[C]COC(C)=O + [H] (hydrogen atom) | 407.2
C-H: C#CCN=C[CH]OC(C)=O + [H] (hydrogen atom) | 363.8
C-H: C#CCN=CCOC([CH2])=O + [H] (hydrogen atom) | 412.5

C#CCN=CCc1ccccc1:

C-C: [C]#C + [CH2]N=CCc1ccccc1 | 465.0
C-N: C#C[CH2] + [N]=CCc1ccccc1 | 258.7
C-C: [CH]=NCC#C + [CH2]c1ccccc1 (benzyl radical) | 330.5
C-C: C#CCN=C[CH2] + [c]1ccccc1 (phenyl radical) | 385.9
C-H: [C]#CCN=CCc1ccccc1 + [H] (hydrogen atom) | 558.0
C-H: C#C[CH]N=CCc1ccccc1 + [H] (hydrogen atom) | 334.8
C-H: C#CCN=[C]Cc1ccccc1 + [H] (hydrogen atom) | 410.5
C-H: C#CCN=C[CH]c1ccccc1 + [H] (hydrogen atom) | 349.9
C-H: C#CCN=CCc1[c]cccc1 + [H] (hydrogen atom) | 471.9
C-H: C#CCN=CCc1c[c]ccc1 + [H] (hydrogen atom) | 465.8
C-H: C#CCN=CCc1cc[c]cc1 + [H] (hydrogen atom) | 472.4

C(CC1CC1)=NCC1CC1:

C-C: [CH]=NCC1CC1 + [CH2]C1CC1 | 364.3
C-C: [CH2]C=NCC1CC1 + [CH]1CC1 | 366.0
C-N: [N]=CCC1CC1 + [CH2]C1CC1 | 302.4
C-C: [CH2]N=CCC1CC1 + [CH]1CC1 | 365.5
C-H: [C](CC1CC1)=NCC1CC1 + [H] (hydrogen atom) | 405.6
C-H: [CH](C=NCC1CC1)C1CC1 + [H] (hydrogen atom) | 357.2
C-H: C(C[C]1CC1)=NCC1CC1 + [H] (hydrogen atom) | 445.5
C-H: [CH]1CC1CC=NCC1CC1 + [H] (hydrogen atom) | 455.1
C-H: [CH](N=CCC1CC1)C1CC1 + [H] (hydrogen atom) | 352.0
C-H: C(CC1CC1)=NC[C]1CC1 + [H] (hydrogen atom) | 449.6
C-H: [CH]1CC1CN=CCC1CC1 + [H] (hydrogen atom) | 455.1

C(CC1CC1)=NCCc1ccccc1:

C-C: [CH]=NCCc1ccccc1 + [CH2]C1CC1 | 369.9
C-C: [CH2]C=NCCc1ccccc1 + [CH]1CC1 | 367.7
C-N: [N]=CCC1CC1 + [CH2]Cc1ccccc1 | 321.9
C-C: [CH2]N=CCC1CC1 + [CH2]c1ccccc1 (benzyl radical) | 283.3
C-C: [CH2]CN=CCC1CC1 + [c]1ccccc1 (phenyl radical) | 438.0
C-H: [C](CC1CC1)=NCCc1ccccc1 + [H] (hydrogen atom) | 406.2
C-H: [CH](C=NCCc1ccccc1)C1CC1 + [H] (hydrogen atom) | 360.3
C-H: C(C[C]1CC1)=NCCc1ccccc1 + [H] (hydrogen atom) | 445.3
C-H: [CH]1CC1CC=NCCc1ccccc1 + [H] (hydrogen atom) | 455.6
C-H: [CH](Cc1ccccc1)N=CCC1CC1 + [H] (hydrogen atom) | 367.0
C-H: [CH](CN=CCC1CC1)c1ccccc1 + [H] (hydrogen atom) | 377.7
C-H: [c]1ccccc1CCN=CCC1CC1 + [H] (hydrogen atom) | 471.6
C-H: [c]1cccc(CCN=CCC2CC2)c1 + [H] (hydrogen atom) | 469.8
C-H: [c]1ccc(CCN=CCC2CC2)cc1 + [H] (hydrogen atom) | 471.9